**Geometry (calculated, isolated molecules, Å, at the energy minimum)**

36
C12H16N4O2SSi
H -3.5927 1.0239 -2.6847
S -1.0512 -2.7014 3.3407
C -0.1761 0.4895 -0.6676
C 0.1327 1.8433 -0.5410
H -0.6369 -0.7081 -3.6812
H -2.9688 2.0364 -1.3843
H -3.6602 -1.4575 -0.7641
C 0.6849 -0.4525 -0.0880
H 1.9822 -2.8483 0.5177
C 1.6458 3.6638 0.3194
C -2.7536 -1.0635 -0.3020
H 2.9977 1.6305 1.2629
H -2.0946 1.9230 -2.9133
H -0.5077 2.6002 -0.9696
N 2.7144 -0.9989 1.1681
Si -1.7269 -0.1083 -1.5377
H -2.1892 -1.9066 0.1014
C 1.2792 2.2354 0.1543
C -1.2376 -1.2389 -2.9417
H 3.0739 -2.8911 1.8920
H 3.2497 -0.6114 1.9289
N 0.0561 -1.8911 4.2664
C 2.2494 -2.3408 1.4421
H -0.6491 -2.0830 -2.5786
H -2.1180 -1.6409 -3.4459
C 1.0690 -2.3833 2.3728
C 1.8311 -0.0686 0.6120
C -2.6803 1.3572 -2.1877
O 0.7626 4.5047 -0.2590
H 1.0999 5.3929 -0.0899
H 0.4435 -1.5044 -0.1763
O 2.6225 4.0628 0.9033
H -3.0482 -0.4279 0.5343
N 1.1636 -1.7944 3.6065
N -0.0869 -2.9351 2.0616
C 2.1197 1.2926 0.7278
SMILES: C[Si](C)(C)c1cc(NCc2nnsn2)cc(C(=O)O)c1

26
C10H11NO4
H -0.6349 3.0848 -4.3356
H 1.8179 -1.8568 1.2121
O -0.6109 0.0452 -3.1246
H -2.4468 -0.6582 -2.5126
C -0.7715 0.2985 1.6111
O 0.6269 -1.8417 -0.9647
C -0.0966 -1.0718 -0.3887
N 2.5215 -1.2498 3.7181
C 1.1683 -1.1513 1.7127
C -0.5298 0.6770 2.9262
H 0.1073 1.6163 -5.0276
C -1.3918 -0.8147 -2.3226
H -1.1833 1.3896 3.4088
C 1.4066 -0.7710 3.0310
C 0.0880 -0.6210 1.0129
H -1.0523 -1.8189 -2.5446
H 2.4265 -1.2512 4.7195
H 0.7284 2.2772 -3.5243
C 0.5445 0.1522 3.6309
H -1.6026 0.7054 1.0575
C -0.1757 2.1293 -4.1117
C -1.1328 1.2855 -3.3298
H 0.7259 0.4623 4.6520
H 2.8741 -2.1286 3.3787
O -2.2104 1.6251 -2.9259
O -1.1962 -0.5135 -0.9586
SMILES: CC(=O)OCOC(=O)c1cccc(N)c1

20
C7H10O3
C -0.3541 0.1226 0.2721
C -0.1144 -0.5363 2.7238
H -0.9336 -1.2561 2.6904
H -1.3466 -0.0295 -2.2202
C -0.2848 0.5234 1.6751
H 2.5690 0.2936 -2.5210
H -0.3189 2.1402 3.0351
C -0.2572 -1.1536 -0.1259
H 0.8137 -1.0899 2.5746
C 0.7152 0.2381 -2.6345
C -0.4816 -0.6658 -2.4084
H -0.6468 -1.2212 -3.3300
C -0.3704 1.8205 2.0044
O 0.6243 1.3477 -3.0887
H -0.4920 2.5829 1.2471
O 1.8770 -0.3527 -2.3300
H -0.4837 0.9232 -0.4450
H -0.1193 -1.9706 0.5658
O -0.3048 -1.6261 -1.3997
H -0.0910 -0.0905 3.7148
SMILES: C=C(C)/C=C/OCC(=O)O

21
C5H12FO2P
H 0.7517 2.7577 -1.2004
H -1.7681 2.1781 0.6458
H 0.0090 -3.4626 0.1820
H 0.5156 -1.4350 -1.7050
H 1.1334 -1.6427 1.2753
H -0.5483 3.3686 1.1519
C -0.8628 2.3289 1.2323
H -0.8646 -0.4260 1.6484
C -0.4487 -0.3488 0.6352
C 0.4704 1.7073 -1.1290
O -1.4981 -0.3268 -0.3172
H -0.5184 1.5649 -1.5605
H -1.0706 2.1207 2.2808
C 1.1815 -1.5891 -0.8583
H 1.1998 1.1330 -1.6968
H 1.9790 -0.8485 -0.8542
H -1.8821 -1.2107 -0.3073
C 0.4213 -1.5838 0.4467
P 0.5013 1.2485 0.6496
F 1.7716 -2.8448 -1.0053
O -0.4728 -2.6888 0.4859
SMILES: CP(C)[C@@H](O)[C@@H](O)CF

21
C5H12FO2P
H -0.9022 -0.0903 1.4300
C -0.5828 2.3462 0.3005
H -0.9906 2.2320 -0.7008
H -1.3818 2.3182 1.0407
F 0.0221 3.6001 0.3830
C 0.6751 -1.0019 -1.8770
C -0.0856 -0.1023 0.6948
H -2.0720 -2.3702 0.3297
P -0.8430 -0.6785 -0.8986
H -0.3939 -2.8890 0.0599
O 0.9349 -0.9873 1.1236
C 0.4712 1.3096 0.6051
O 1.0499 1.5689 1.8784
H 1.4087 -1.5628 -1.3012
H 1.3889 -0.5433 1.8480
H -1.5843 -2.9457 -1.2627
H 1.2496 1.3477 -0.1646
H 1.3775 2.4718 1.8739
C -1.2517 -2.3901 -0.3869
H 1.1155 -0.0637 -2.2122
H 0.3947 -1.5695 -2.7638
SMILES: CP(C)[C@@H](O)[C@H](O)CF

28
C9H15NO2Si
C 0.8266 2.1638 2.1161
C 0.4153 -0.2916 0.4620
C -2.6685 -1.5728 -1.0520
H 2.5653 1.8711 -0.6342
O 0.8095 -1.4167 -0.1867
C -2.4249 -0.7311 -3.4662
H 1.5203 2.7959 2.6721
H -2.6409 -2.5700 -1.4893
H -3.4145 -1.5323 -0.2615
H 0.0477 1.8385 2.8066
H 2.9072 -1.2722 2.2492
C -0.9260 -0.1392 0.2871
C -3.0370 -0.5374 -2.1064
N -0.2888 -2.0134 -0.7987
H 3.2532 0.1547 3.2287
H -2.9057 -1.5829 -3.9495
H 3.4638 0.3818 -0.3408
H -2.5678 0.1579 -4.0718
C 3.0055 1.2450 0.1423
H 0.3614 2.7781 1.3445
C -1.3132 -1.2524 -0.5092
H 3.7952 1.8175 0.6310
H -1.3656 -0.9705 -3.3729
H 1.7153 -0.6924 3.4127
Si 1.7188 0.7072 1.3750
H -1.5570 0.6478 0.6602
C 2.4676 -0.3768 2.6897
O -3.7626 0.3926 -1.8379
SMILES: CC(=O)Cc1cc([Si](C)(C)C)on1